**Conformers, calculated (isolated molecules, atoms numbered as in the SMILES, hydrogens last, ±0.1 kcal/mol)**

**C#C[C@H]1CCO[C@H]1[C@@H](F)n1ccnc1**

| conformer | shape | ΔE (kcal/mol) |
| --- | --- | --- |
| 1 | O6-C7-C8-F9 -68°; C7-C8-N10-C11 -65° | 0.00 |
| 2 | O6-C7-C8-F9 -68°; C7-C8-N10-C11 110° | 0.31 |
| 3 | O6-C7-C8-F9 -178°; C7-C8-N10-C11 154° | 1.39 |
| 4 | O6-C7-C8-F9 -70°; C7-C8-N10-C11 -51° | 2.19 |
| 5 | O6-C7-C8-F9 -71°; C7-C8-N10-C11 134° | 2.95 |

**C#C[C@H]1CCO[C@@H]1[C@H](F)n1ccnc1**

| conformer | shape | ΔE (kcal/mol) |
| --- | --- | --- |
| 1 | O6-C7-C8-F9 64°; C7-C8-N10-C11 60° | 0.00 |
| 2 | O6-C7-C8-F9 64°; C7-C8-N10-C11 -114° | 0.37 |
| 3 | O6-C7-C8-F9 63°; C7-C8-N10-C11 -106° | 0.89 |
| 4 | O6-C7-C8-F9 -65°; C7-C8-N10-C11 -84° | 2.36 |
| 5 | O6-C7-C8-F9 -71°; C7-C8-N10-C11 -78° | 2.68 |

**C#C[C@H]1CCO[C@H]1S[C@H](CCCc1ncn[nH]1)C(N)=O**

| conformer | shape | ΔE (kcal/mol) |
| --- | --- | --- |
| 1 | O6-C7-S8-C9 -66°; C7-S8-C9-C10 73°; S8-C9-C10-C11 160°; C9-C10-C11-C12 167°; C10-C11-C12-C13 -70°; hydrogen bond N17-H···O20 1.91 Å | 0.00 |
| 2 | O6-C7-S8-C9 -104°; C7-S8-C9-C10 83°; S8-C9-C10-C11 -56°; C9-C10-C11-C12 -74°; C10-C11-C12-C13 -70°; hydrogen bond N17-H···O20 1.93 Å | 1.60 |
| 3 | O6-C7-S8-C9 -52°; C7-S8-C9-C10 -162°; S8-C9-C10-C11 70°; C9-C10-C11-C12 55°; C10-C11-C12-C13 55°; hydrogen bond N19-H···N14 2.25 Å | 1.73 |
| 4 | O6-C7-S8-C9 -154°; C7-S8-C9-C10 70°; S8-C9-C10-C11 165°; C9-C10-C11-C12 166°; C10-C11-C12-C13 -69°; hydrogen bond N17-H···O20 1.90 Å | 2.01 |
| 5 | O6-C7-S8-C9 -60°; C7-S8-C9-C10 -74°; S8-C9-C10-C11 132°; C9-C10-C11-C12 72°; C10-C11-C12-C13 73°; hydrogen bond N17-H···O20 1.93 Å | 2.31 |

**C#C[C@H]1CCO[C@H]1S[C@@H](CCCc1ncn[nH]1)C(N)=O**

| conformer | shape | ΔE (kcal/mol) |
| --- | --- | --- |
| 1 | O6-C7-S8-C9 -59°; C7-S8-C9-C10 167°; S8-C9-C10-C11 172°; C9-C10-C11-C12 63°; C10-C11-C12-C13 -154°; hydrogen bond N17-H···O20 2.05 Å | 0.00 |
| 2 | O6-C7-S8-C9 61°; C7-S8-C9-C10 173°; S8-C9-C10-C11 -138°; C9-C10-C11-C12 -62°; C10-C11-C12-C13 -60°; hydrogen bond N17-H···O20 2.05 Å | 0.68 |
| 3 | O6-C7-S8-C9 -60°; C7-S8-C9-C10 87°; S8-C9-C10-C11 -149°; C9-C10-C11-C12 170°; C10-C11-C12-C13 -70°; hydrogen bond N17-H···O6 2.04 Å | 1.91 |
| 4 | O6-C7-S8-C9 61°; C7-S8-C9-C10 172°; S8-C9-C10-C11 -179°; C9-C10-C11-C12 180°; C10-C11-C12-C13 -177° | 4.53 |
| 5 | O6-C7-S8-C9 -66°; C7-S8-C9-C10 -36°; S8-C9-C10-C11 -170°; C9-C10-C11-C12 -177°; C10-C11-C12-C13 -60°; hydrogen bond N19-H···O6 1.95 Å | 4.55 |

**C#C[C@H]1CCO[C@@H]1S[C@H](CCCc1ncn[nH]1)C(N)=O**

| conformer | shape | ΔE (kcal/mol) |
| --- | --- | --- |
| 1 | O6-C7-S8-C9 153°; C7-S8-C9-C10 69°; S8-C9-C10-C11 163°; C9-C10-C11-C12 166°; C10-C11-C12-C13 -68°; hydrogen bond N17-H···O20 1.91 Å | 0.00 |
| 2 | O6-C7-S8-C9 57°; C7-S8-C9-C10 -91°; S8-C9-C10-C11 -61°; C9-C10-C11-C12 -166°; C10-C11-C12-C13 71°; hydrogen bond N17-H···O20 1.90 Å | 0.58 |
| 3 | O6-C7-S8-C9 -69°; C7-S8-C9-C10 -177°; S8-C9-C10-C11 101°; C9-C10-C11-C12 -64°; C10-C11-C12-C13 -67° | 3.65 |
| 4 | O6-C7-S8-C9 151°; C7-S8-C9-C10 68°; S8-C9-C10-C11 154°; C9-C10-C11-C12 66°; C10-C11-C12-C13 -80° | 4.33 |
| 5 | O6-C7-S8-C9 -56°; C7-S8-C9-C10 -169°; S8-C9-C10-C11 69°; C9-C10-C11-C12 179°; C10-C11-C12-C13 -178° | 5.12 |

**C#C[C@H]1CCO[C@@H]1S[C@@H](CCCc1ncn[nH]1)C(N)=O**

| conformer | shape | ΔE (kcal/mol) |
| --- | --- | --- |
| 1 | O6-C7-S8-C9 62°; C7-S8-C9-C10 83°; S8-C9-C10-C11 62°; C9-C10-C11-C12 166°; C10-C11-C12-C13 -70°; hydrogen bond N17-H···O20 1.90 Å | 0.00 |
| 2 | O6-C7-S8-C9 170°; C7-S8-C9-C10 -46°; S8-C9-C10-C11 -159°; C9-C10-C11-C12 -77°; C10-C11-C12-C13 -66°; hydrogen bond N17-H···O20 1.99 Å | 1.77 |
| 3 | O6-C7-S8-C9 162°; C7-S8-C9-C10 178°; S8-C9-C10-C11 -142°; C9-C10-C11-C12 -64°; C10-C11-C12-C13 -58°; hydrogen bond N17-H···O20 2.06 Å | 2.18 |
| 4 | O6-C7-S8-C9 -40°; C7-S8-C9-C10 150°; S8-C9-C10-C11 -177°; C9-C10-C11-C12 -169°; C10-C11-C12-C13 69°; hydrogen bond N19-H···N14 2.13 Å | 2.42 |
| 5 | O6-C7-S8-C9 95°; C7-S8-C9-C10 -78°; S8-C9-C10-C11 79°; C9-C10-C11-C12 -164°; C10-C11-C12-C13 68°; hydrogen bond N17-H···O6 1.87 Å | 2.53 |